Electron affinities of radicals, computed (isolated molecules, 298.15 K, ±0.03 eV)

radical	anion	electron affinity (eV)
O=CSC1=CC=N[N]1	O=CSc1ccn[n-]1	3.481
O=Cc1c([N]c2ncn[nH]2)ccc2cccnc12	O=Cc1c([N-]c2ncn[nH]2)ccc2cccnc12	2.985
O=Cc1c(NC2=NC=N[N]2)ccc2cccnc12	O=Cc1c(Nc2ncn[n-]2)ccc2cccnc12	3.269
O=CC1=C[N]N=N1	O=Cc1c[n-]nn1	4.189
[O]CCC(c1ccc(F)nc1)c1cc(C=O)no1	O=Cc1cc(C(CC[O-])c2ccc(F)nc2)on1	2.900